Computed geometry and vibrations (gas phase, Å, at the energy minimum):

**CC[C@@](C)([C@H](N)NO)[C@@]1(C(=O)O)Cc2[nH]ccc2[C@@H]2CC[C@@H]21, C16H25N3O3**

Harmonic vibrations (cm^-1): 45, 55, 73, 87, 106, 120, 126, 147, 164, 179, 185, 203, 214, 232, 244, 277, 291, 298, 312, 319, 334, 339, 347, 360, 374, 388, 416, 435, 438, 477, 514, 524, 544, 569, 612, 632, 643, 669, 683, 718, 733, 734, 765, 768, 794, 819, 851, 860, 868, 892, 917, 919, 925, 930, 949, 977, 986, 1008, 1016, 1019, 1035, 1043, 1049, 1066, 1076, 1089, 1106, 1114, 1133, 1156, 1176, 1180, 1187, 1206, 1210, 1232, 1242, 1247, 1252, 1262, 1272, 1278, 1282, 1290, 1330, 1340, 1351, 1358, 1373, 1380, 1398, 1405, 1416, 1423, 1439, 1446, 1482, 1485, 1492, 1497, 1504, 1504, 1512, 1519, 1527, 1527, 1555, 1647, 1665, 1791, 3040, 3043, 3046, 3059, 3063, 3077, 3078, 3096, 3100, 3108, 3111, 3112, 3118, 3121, 3131, 3134, 3138, 3240, 3271, 3498, 3502, 3592, 3684, 3757, 3844
Zero-point energy: 255.8 kcal/mol
Entropy at 298.15 K (vibrations below 60 cm^-1 counted as 60): 615.4 J/(mol K)
Rotational constants (GHz): 0.349, 0.308, 0.222

47
CC[C@@](C)([C@H](N)NO)[C@@]1(C(=O)O)Cc2[nH]ccc2[C@@H]2CC[C@@H]21
C -1.151 3.869 0.996
H 2.803 2.087 -2.994
C -3.461 -0.013 0.777
N 0.133 0.796 -2.025
H 2.431 -2.758 -2.084
H 0.554 3.342 2.131
C 1.190 0.571 -1.068
H 1.069 -2.936 -3.175
N 2.515 0.712 -1.713
H 3.226 0.613 -0.997
C 0.285 0.570 1.727
H 0.324 0.286 -2.878
H 2.772 -0.601 0.990
H 0.314 -2.785 -0.820
H -0.015 -3.697 2.033
H 0.035 0.335 2.762
H -0.359 -1.528 -1.823
C 0.279 -1.877 1.803
O -0.229 -3.046 1.353
H -1.096 4.935 1.119
C 2.411 -1.263 0.202
C -1.638 1.729 0.479
H -2.175 -0.305 2.521
C -1.468 -0.768 0.486
N -0.221 3.040 1.572
H 0.109 1.780 -2.258
H 3.164 -1.318 -0.579
C -2.501 -0.857 1.639
H -2.821 -1.853 1.938
H -2.893 3.444 -0.250
C 0.025 -0.693 0.864
H -2.365 0.523 -1.123
H 2.336 -2.263 0.628
H 1.103 1.367 -0.331
H -1.636 -1.607 -0.183
O 0.860 -1.824 2.858
H -4.051 0.751 1.278
C 0.566 -1.880 -1.370
H 1.352 0.806 1.736
C 1.551 -2.251 -2.477
C -0.512 1.736 1.260
H -4.114 -0.644 0.176
C 1.052 -0.817 -0.364
H 1.899 -1.381 -3.031
O 2.630 2.112 -2.051
C -2.046 3.086 0.311
C -2.238 0.475 -0.045

**NC(=O)CC(=O)SCCF, C5H8FNO2S**

Harmonic vibrations (cm^-1): 28, 41, 63, 85, 110, 196, 242, 266, 300, 379, 398, 412, 502, 540, 560, 584, 684, 763, 782, 802, 890, 954, 1039, 1059, 1062, 1087, 1136, 1198, 1237, 1266, 1320, 1326, 1373, 1421, 1455, 1465, 1520, 1624, 1726, 1775, 3059, 3072, 3084, 3129, 3144, 3154, 3573, 3719
Zero-point energy: 85.2 kcal/mol
Entropy at 298.15 K (vibrations below 60 cm^-1 counted as 60): 444.8 J/(mol K)
Rotational constants (GHz): 2.250, 0.513, 0.466

18
NC(=O)CC(=O)SCCF
S -0.099 1.779 -0.040
F 3.782 1.202 -0.590
H 1.760 2.808 -1.052
H 2.323 0.092 0.235
C -1.987 -0.193 0.140
C 1.511 1.769 -0.845
O 0.069 -0.656 -1.017
H 2.637 1.674 0.994
H 1.423 1.222 -1.781
C -2.070 -1.462 0.986
H -0.738 -2.413 -0.248
H -2.635 -0.332 -0.728
H -1.390 -3.365 1.060
C -0.611 0.130 -0.394
O -2.754 -1.488 1.988
H -2.383 0.622 0.739
C 2.554 1.138 0.049
N -1.394 -2.529 0.504

**C[Si](C)(C)[SiH2]OCc1ccc([N+](=O)[O-])cc1, C10H17NO3Si2**

Harmonic vibrations (cm^-1): 20, 34, 36, 54, 67, 86, 92, 126, 147, 158, 163, 173, 191, 200, 204, 230, 239, 274, 316, 341, 410, 416, 434, 487, 511, 532, 633, 637, 650, 683, 699, 703, 706, 744, 748, 753, 778, 790, 811, 842, 856, 862, 864, 869, 875, 899, 946, 985, 1002, 1029, 1037, 1118, 1133, 1136, 1194, 1235, 1284, 1284, 1289, 1293, 1328, 1345, 1386, 1401, 1450, 1457, 1458, 1460, 1469, 1470, 1477, 1509, 1534, 1586, 1650, 1656, 2177, 2230, 3013, 3024, 3026, 3027, 3069, 3104, 3106, 3108, 3113, 3119, 3122, 3185, 3199, 3231, 3235
Zero-point energy: 160.2 kcal/mol
Entropy at 298.15 K (vibrations below 60 cm^-1 counted as 60): 600.0 J/(mol K)
Rotational constants (GHz): 0.655, 0.259, 0.218

33
C[Si](C)(C)[SiH2]OCc1ccc([N+](=O)[O-])cc1
H -0.439 2.773 2.220
N -3.094 -2.873 -0.635
H -2.315 -1.694 1.609
H -0.320 4.327 -0.998
H 2.676 -2.171 1.477
H -0.791 0.110 -1.112
C -1.717 -2.513 -0.272
H 1.071 4.465 0.078
C -0.881 2.198 1.406
H 1.277 3.837 -1.557
H 0.026 -1.061 2.220
C -1.486 -1.894 0.948
H -1.459 1.608 -1.761
C 0.611 3.846 -0.694
H 2.908 -1.452 -0.117
H -1.119 1.204 1.785
Si 0.267 2.110 -0.071
H -0.925 -3.271 -2.105
C 0.600 -2.437 -0.818
C -0.537 1.118 -1.441
H 3.030 2.211 1.451
C 0.867 -1.815 0.399
Si 2.352 1.243 0.563
C -0.697 -2.797 -1.164
O -3.979 -2.594 0.160
O -3.269 -3.430 -1.708
H 0.116 1.035 -2.310
H -1.820 2.681 1.125
H 3.203 1.034 -0.641
O 2.343 -0.179 1.416
H 1.409 -2.633 -1.509
C -0.184 -1.550 1.279
C 2.276 -1.436 0.776

**Cc1cccc(/C=C/CO)c1, C10H12O**

Harmonic vibrations (cm^-1): 20, 29, 78, 97, 132, 210, 263, 296, 326, 343, 404, 440, 492, 529, 572, 622, 703, 755, 788, 847, 894, 922, 936, 971, 991, 997, 1014, 1027, 1059, 1066, 1110, 1129, 1184, 1188, 1202, 1268, 1302, 1318, 1339, 1350, 1378, 1418, 1422, 1467, 1496, 1506, 1514, 1526, 1631, 1657, 1704, 3021, 3040, 3093, 3107, 3128, 3134, 3164, 3172, 3178, 3179, 3200, 3836
Zero-point energy: 121.8 kcal/mol
Entropy at 298.15 K (vibrations below 60 cm^-1 counted as 60): 439.4 J/(mol K)
Rotational constants (GHz): 2.388, 0.498, 0.425

23
Cc1cccc(/C=C/CO)c1
C -0.391 0.934 -2.719
H 2.542 0.464 -1.092
O 0.852 -0.460 4.443
C 1.180 -0.459 0.991
H 2.272 -1.316 3.182
H -1.453 -0.350 0.217
H -3.152 1.509 -1.926
C 0.976 0.929 -2.486
C -0.766 0.016 -0.535
C 0.611 0.009 -0.278
C 0.509 -0.845 2.082
H 1.043 0.446 4.193
H 1.655 1.282 -3.249
C 1.475 0.469 -1.272
H -0.574 -0.822 2.112
H 2.266 -0.484 1.028
H -2.993 0.115 -2.986
C 1.189 -1.288 3.335
H -0.778 1.289 -3.665
H -3.289 -0.117 -1.262
H 0.865 -2.288 3.620
C -2.760 0.493 -1.992
C -1.279 0.474 -1.741